Bond lengths and angles of CCc1c(F)cnc([N+](=O)[O-])c1SC (calculated, isolated molecules, atoms numbered as in the SMILES, hydrogens last)

bond: length (Å)
- C1-C2: 1.529
- C2-C3: 1.499
- C3:C4: 1.391
- C4-F5: 1.340
- C4:C6: 1.381
- C6:N7: 1.334
- N7:C8: 1.313
- C8-N9: 1.476
- N9=O10: 1.223
- N9-O11: 1.215
- C8:C12: 1.394
- C12-S13: 1.768
- S13-C14: 1.810
- C12:C3: 1.402
- C1-H15: 1.088
- C1-H16: 1.089
- C1-H17: 1.089
- C2-H18: 1.088
- C2-H19: 1.089
- C6-H20: 1.081
- C14-H21: 1.086
- C14-H22: 1.087
- C14-H23: 1.087

angle: value (degrees)
- C1-C2-C3: 110.9
- C2-C3-C4: 120.6
- C2-C3-C12: 123.5
- C4-C3-C12: 115.9
- C3-C4-F5: 119.0
- C3-C4-C6: 122.5
- F5-C4-C6: 118.4
- C4-C6-N7: 121.4
- C6-N7-C8: 116.3
- N7-C8-N9: 113.9
- N7-C8-C12: 127.2
- N9-C8-C12: 119.0
- C8-N9-O10: 116.4
- C8-N9-O11: 117.2